## Calculated proton affinities of COC(C)(CC#N)OC (isolated molecules, 298.15 K, from a machine-learned potential, ±0.5 kcal/mol)

ion formed: atom; proton affinity (kcal/mol)
COC(C)(CC#N)[OH+]C: O; 194.5
COC(C)(CC#[NH+])OC: N; 193.8